Calculated positions (Å), relaxed molecules. Atoms in the order of the SMILES, hydrogens last

Positions:
C1 -2.605 0.644 -2.698
C2 -1.815 -0.046 -2.106
C3 -0.827 -0.849 -1.385
C4 0.401 -0.042 -1.070
C5 0.914 0.199 0.146
C6 0.364 -0.271 1.400
C7 0.908 -0.013 2.605
C8 2.098 0.762 2.756
N9 3.062 1.392 2.883
H10 -3.309 1.245 -3.219
H11 -1.281 -1.258 -0.484
H12 -0.545 -1.700 -2.010
H13 0.903 0.384 -1.930
H14 1.814 0.799 0.213
H15 -0.539 -0.864 1.386
H16 0.457 -0.384 3.513

Bonds of each atom but hydrogen, with their lengths:
C1: C2 1.204, H10 1.062
C2: C1 1.204, C3 1.463
C3: C2 1.463, C4 1.503, H11 1.089, H12 1.093
C4: C3 1.503, C5 1.342, H13 1.083
C5: C4 1.342, C6 1.448, H14 1.084
C6: C5 1.448, C7 1.347, H15 1.080
C7: C6 1.347, C8 1.428, H16 1.080
C8: C7 1.428, N9 1.159
N9: C8 1.159

Double bonds: C4=C5, C6=C7
Triple bonds: C1#C2, C8#N9

SMILES: C#CC/C=C\C=C/C#N


Positions:
C1 -0.434 0.599 3.403
O2 0.821 0.546 2.731
C3 0.782 0.811 1.399
C4 2.174 0.633 0.839
N5 2.553 -0.765 0.810
C6 2.393 -1.511 -0.316
C7 2.648 -2.988 -0.158
O8 2.067 -1.021 -1.385
N9 -0.301 1.121 0.834
C10 -0.362 1.343 -0.601
C11 -1.579 0.642 -1.218
C12 -2.868 1.208 -0.633
C13 -1.495 -0.859 -0.951
C14 -1.537 0.894 -2.722
H15 -0.223 0.339 4.434
H16 -0.861 1.598 3.336
H17 -1.135 -0.107 2.961
H18 2.870 1.180 1.473
H19 2.243 1.010 -0.175
H20 2.683 -1.235 1.688
H21 3.152 -3.236 0.774
H22 1.692 -3.508 -0.196
H23 3.247 -3.327 -0.998
H24 0.530 0.992 -1.125
H25 -0.464 2.419 -0.770
H26 -2.960 2.273 -0.857
H27 -3.734 0.698 -1.058
H28 -2.889 1.085 0.449
H29 -2.329 -1.375 -1.430
H30 -0.563 -1.267 -1.345
H31 -1.539 -1.063 0.119
H32 -1.559 1.964 -2.939
H33 -0.630 0.475 -3.160
H34 -2.396 0.433 -3.213

Bonds of each atom but hydrogen, with their lengths:
C1: O2 1.425, H15 1.084, H16 1.088, H17 1.089
O2: C1 1.425, C3 1.359
C3: O2 1.359, C4 1.511, N9 1.260
C4: C3 1.511, N5 1.449, H18 1.089, H19 1.084
N5: C4 1.449, C6 1.360, H20 1.004
C6: N5 1.360, C7 1.507, O8 1.220
C7: C6 1.507, H21 1.088, H22 1.089, H23 1.086
O8: C6 1.220
N9: C3 1.260, C10 1.453
C10: N9 1.453, C11 1.534, H24 1.092, H25 1.094
C11: C10 1.534, C12 1.525, C13 1.527, C14 1.526
C12: C11 1.525, H26 1.092, H27 1.091, H28 1.089
C13: C11 1.527, H29 1.091, H30 1.091, H31 1.090
C14: C11 1.526, H32 1.092, H33 1.091, H34 1.092

Double bonds: C3=N9, C6=O8

SMILES: CO/C(CNC(C)=O)=N/CC(C)(C)C